Proton affinities (calculated, isolated molecules, 298.15 K, ±0.5 kcal/mol):

O=CN=CC=Cc1ccc(Cl)cc1

| ion formed | atom | proton affinity (kcal/mol) |
| --- | --- | --- |
| O=C[NH+]=CC=Cc1ccc(Cl)cc1 | N | 223.5 |
| [OH+]=CN=CC=Cc1ccc(Cl)cc1 | O | 212.4 |

CSC(CCC(C)C)CC(N)=O

| ion formed | atom | proton affinity (kcal/mol) |
| --- | --- | --- |
| CSC(CCC(C)C)CC(N)=[OH+] | O | 220.8 |

Nc1ccc([N+](=O)[O-])cc1[N+](=O)[O-]

| ion formed | atom | proton affinity (kcal/mol) |
| --- | --- | --- |
| [NH3+]c1ccc([N+](=O)[O-])cc1[N+](=O)[O-] | N | 192.3 |

CS(=O)(=O)C1CCN(C=O)CC1

| ion formed | atom | proton affinity (kcal/mol) |
| --- | --- | --- |
| CS(=O)(=O)C1CCN(C=[OH+])CC1 | O | 214.6 |
| CS(=O)(=[OH+])C1CCN(C=O)CC1 | O | 192.7 |

NC(=O)c1cc(Br)ccn1

| ion formed | atom | proton affinity (kcal/mol) |
| --- | --- | --- |
| NC(=O)c1cc(Br)cc[nH+]1 | N | 217.3 |
| NC(=[OH+])c1cc(Br)ccn1 | O | 211.2 |

C=CC1CC(Cl)CCC1=O

| ion formed | atom | proton affinity (kcal/mol) |
| --- | --- | --- |
| C=CC1CC(Cl)CCC1=[OH+] | O | 198.9 |

[N-]=[N+]=NC(=O)c1ccc(C(N)=O)o1

| ion formed | atom | proton affinity (kcal/mol) |
| --- | --- | --- |
| [N-]=[N+]=NC(=O)c1ccc(C(N)=[OH+])o1 | O | 206.5 |
| [N-]=[N+]=NC(=[OH+])c1ccc(C(N)=O)o1 | O | 198.2 |

COCC(N)CCN

| ion formed | atom | proton affinity (kcal/mol) |
| --- | --- | --- |
| COCC([NH3+])CCN | N | 239.3 |
| COCC(N)CC[NH3+] | N | 237.5 |

CC(=O)Nc1nc(C#N)co1

| ion formed | atom | proton affinity (kcal/mol) |
| --- | --- | --- |
| CC(=O)Nc1[nH+]c(C#N)co1 | N | 211.2 |
| CC(=[OH+])Nc1nc(C#N)co1 | O | 204.7 |
| CC(=O)Nc1nc(C#[NH+])co1 | N | 188.5 |

FC(F)(F)N1CCN(Br)CC1

| ion formed | atom | proton affinity (kcal/mol) |
| --- | --- | --- |
| FC(F)(F)N1CC[NH+](Br)CC1 | N | 209.0 |
| FC(F)(F)[NH+]1CCN(Br)CC1 | N | 201.7 |

CN(C)C1CCC(C(F)F)CC1

| ion formed | atom | proton affinity (kcal/mol) |
| --- | --- | --- |
| C[NH+](C)C1CCC(C(F)F)CC1 | N | 230.8 |